**Calculated electron affinities of radicals (isolated molecules, 298.15 K, machine-learned potential, ±0.02 eV)**

radical,anion,electron affinity (eV)
N#C[CH]CC=C=Cc1ccc(N)cc1,N#C[CH-]CC=C=Cc1ccc(N)cc1,1.713
[O]CCC1CC(O)C1,[O-]CCC1CC(O)C1,1.992
N#CCCC=C=Cc1ccc([NH])cc1,N#CCCC=C=Cc1ccc([NH-])cc1,2.038
COC(=O)[C](O)C(=O)OCC=O,COC(=O)[C-](O)C(=O)OCC=O,2.410
COC(=O)C(O)C(=O)O[CH]C=O,COC(=O)C(O)C(=O)O[CH-]C=O,2.416
[CH2]S(=O)(=O)C=NC,[CH2-]S(=O)(=O)C=NC,2.531
[O]C1CC(CCO)C1,[O-]C1CC(CCO)C1,2.629
COC(=O)C([O])C(=O)OCC=O,COC(=O)C([O-])C(=O)OCC=O,3.068
FC(F)(F)OC1=CC(CCCc2ccc3ccccc3c2)=N[N]1,FC(F)(F)Oc1cc(CCCc2ccc3ccccc3c2)n[n-]1,3.298
[O]C(=O)c1cccc(C(=O)C[N+](=O)[O-])c1,O=C([O-])c1cccc(C(=O)C[N+](=O)[O-])c1,4.237